**Computed heats of reaction (gas phase, 298.15 K, machine-learned potential, ±4 kJ/mol)**

reaction: heat of reaction (kJ/mol)
C#CC=CC=CS + 1,3-butadiene, C=CC=C -> C#CC=CC1CC=CCC1S: -143.9
C#CC=CC=CS + water, O -> C#CCC(O)C=CS: -13.9
C#CC=CC=CS + hydrogen bromide, Br -> C#CC(Br)CC=CS: -28.0
C#CC=CC=CS + methane, C -> vinylacetylene, C#CC=C + CC=CS: 44.5
CSc1cccc2ccc(C(C)C)cc12 + chlorine, ClCl -> CSc1ccc(Cl)c2ccc(C(C)C)cc12 + hydrogen chloride, Cl: -122.5
CSc1cccc2ccc(C(C)C)cc12 + nitric acid, O[N+](=O)[O-] -> CSc1cccc2ccc(C(C)C)c([N+](=O)[O-])c12 + water, O: -90.9
CSc1cccc2ccc(C(C)C)cc12 + hydrogen peroxide, OO -> CC(C)c1ccc2cccc(S(C)=O)c2c1 + water, O: -214.3
CSc1cccc2ccc(C(C)C)cc12 + chlorine, ClCl -> CC(C)c1ccc2cccc(SCCl)c2c1 + hydrogen chloride, Cl: -114.8
Cc1ccc(C=CC(O)c2ccc(C)cc2)cc1 -> Cc1ccc(C=CC(=O)c2ccc(C)cc2)cc1 + hydrogen, [H][H]: 42.7
Cc1ccc(C=CC(O)c2ccc(C)cc2)cc1 + water, O -> Cc1ccc(C(O)CC(O)c2ccc(C)cc2)cc1: -41.8
Cc1ccc(C=CC(O)c2ccc(C)cc2)cc1 + bromine, BrBr -> Cc1ccc(C(O)C(Br)C(Br)c2ccc(C)cc2)cc1: -113.3
Cc1ccc(C=CC(O)c2ccc(C)cc2)cc1 + hydrogen, [H][H] -> Cc1ccc(CCC(O)c2ccc(C)cc2)cc1: -115.9
O=C(Nc1nccs1)c1ccccc1 + nitric acid, O[N+](=O)[O-] -> O=C(Nc1nc([N+](=O)[O-])cs1)c1ccccc1 + water, O: -114.4
O=C(Nc1nccs1)c1ccccc1 + water, O -> Nc1nccs1 + benzoic acid, O=C(O)c1ccccc1: 10.9
O=C(Nc1nccs1)c1ccccc1 + methane, C -> toluene, Cc1ccccc1 + O=CNc1nccs1: 38.7
O=C(Nc1nccs1)c1ccccc1 + chlorine, ClCl -> O=C(Nc1nccs1)c1ccc(Cl)cc1 + hydrogen chloride, Cl: -121.2